Relaxed molecules, computed positions (Å). Atoms in the order of the SMILES, hydrogens last

NC/C(O)=C\c1ccc(C(F)(F)F)cc1

atom x y z
N1 -0.984 2.644 -2.872
C2 -0.719 1.351 -2.237
C3 -1.905 0.990 -1.376
O4 -3.084 1.447 -1.859
C5 -1.884 0.304 -0.223
C6 -0.709 -0.291 0.415
C7 0.326 -0.901 -0.301
C8 1.427 -1.447 0.348
C9 1.500 -1.408 1.733
C10 2.683 -1.966 2.462
F11 2.314 -2.795 3.448
F12 3.503 -2.649 1.657
F13 3.413 -0.997 3.036
C14 0.465 -0.836 2.470
C15 -0.624 -0.289 1.815
H16 -0.410 2.769 -3.692
H17 -0.776 3.404 -2.238
H18 0.195 1.325 -1.644
H19 -0.620 0.611 -3.035
H20 -2.846 2.092 -2.546
H21 -2.828 0.210 0.300
H22 0.255 -0.987 -1.376
H23 2.214 -1.917 -0.222
H24 0.516 -0.821 3.549
H25 -1.425 0.158 2.389

COC(=O)/C=C/OP(=O)(O)O

atom x y z
C1 0.500 1.768 -3.699
O2 0.744 1.700 -2.291
C3 0.053 0.737 -1.657
O4 -0.708 -0.015 -2.215
C5 0.361 0.738 -0.218
C6 -0.229 -0.165 0.559
O7 0.016 -0.181 1.907
P8 -0.441 -1.432 2.773
O9 -1.731 -2.005 2.428
O10 0.805 -2.382 2.632
O11 -0.286 -0.868 4.231
H12 -0.550 1.970 -3.892
H13 0.774 0.830 -4.175
H14 1.122 2.578 -4.062
H15 1.056 1.465 0.174
H16 -0.934 -0.896 0.184
H17 0.563 -3.306 2.743
H18 -1.121 -0.538 4.577

O[C@@H]1C=C[C@H](Cl)C=C1

atom x y z
O1 -1.732 1.074 -1.404
C2 -0.561 1.132 -0.588
C3 0.554 0.349 -1.210
C4 1.215 -0.623 -0.583
C5 0.927 -1.015 0.825
Cl6 0.563 -2.793 0.867
C7 -0.214 -0.281 1.441
C8 -0.869 0.692 0.809
H9 -2.010 0.154 -1.434
H10 -0.298 2.193 -0.584
H11 0.793 0.598 -2.236
H12 1.998 -1.175 -1.085
H13 1.820 -0.928 1.442
H14 -0.493 -0.577 2.443
H15 -1.693 1.200 1.294